Distorted molecules: calculated positions (Å) and forces (kcal/mol/Å, ±0.2); atoms in the order of the SMILES, hydrogens last

# CO[C@](O)(CCCl)B(O)O

Energy above the relaxed shape: 47.9 kcal/mol

{"atoms": ["C", "O", "C", "O", "C", "C", "Cl", "B", "O", "O", "H", "H", "H", "H", "H", "H", "H", "H", "H", "H"],
 "positions": [[0.935, 2.054, -0.37], [0.105, 1.249, 0.455], [0.367, -0.145, 0.577], [1.65, -0.302, 0.967], [0.284, -0.719, -0.8], [-1.163, -0.55, -1.417], [-1.258, -1.211, -3.118], [-0.736, -0.669, 1.491], [-0.628, -2.025, 2.098], [-1.846, 0.012, 1.969], [1.98, 1.641, -0.272], [0.629, 1.864, -1.471], [0.861, 3.072, -0.229], [1.84, -0.089, 1.84], [0.466, -1.917, -0.699], [1.048, -0.384, -1.522], [-1.24, 0.63, -1.611], [-1.926, -0.925, -0.93], [0.156, -2.311, 1.786], [-1.722, 0.928, 1.544]],
 "forces": [[22.6, -101.8, -64.2], [-29.0, 43.9, 23.4], [9.2, 55.9, -51.0], [42.2, -40.1, -36.8], [-29.0, -106.6, -32.7], [124.2, 115.1, -86.0], [4.4, 0.3, 19.1], [-64.8, -82.7, 104.6], [-85.1, 112.9, -10.7], [47.7, 37.9, -53.1], [-19.4, 22.5, -2.6], [12.2, 9.3, 33.4], [-8.3, 43.8, 25.2], [0.3, 15.3, 54.6], [-7.1, 61.5, -6.0], [-8.4, 3.5, 14.0], [-9.4, -61.7, 16.4], [-83.1, -41.2, 60.5], [94.2, -49.1, -31.7], [-13.3, -38.7, 23.6]]}

# CC(=O)NC(=O)CCC(=O)C(C)(C)C

Energy above the relaxed shape: 49.6 kcal/mol

{"atoms": ["C", "C", "O", "N", "C", "O", "C", "C", "C", "O", "C", "C", "C", "C", "H", "H", "H", "H", "H", "H", "H", "H", "H", "H", "H", "H", "H", "H", "H", "H", "H"],
 "positions": [[-1.684, -3.143, 2.45], [-2.253, -1.775, 3.007], [-2.628, -1.753, 4.169], [-2.218, -0.717, 2.2], [-1.759, -0.62, 0.885], [-1.227, -1.44, 0.175], [-1.889, 0.769, 0.272], [-0.917, 1.13, -0.857], [0.493, 1.106, -0.218], [0.714, 1.11, 0.905], [1.767, 0.91, -1.216], [2.983, 1.318, -0.516], [1.705, -0.576, -1.614], [1.489, 1.694, -2.534], [-0.67, -2.976, 2.174], [-1.856, -3.907, 3.233], [-2.206, -3.403, 1.606], [-2.586, 0.084, 2.684], [-1.784, 1.511, 1.038], [-2.815, 0.845, -0.091], [-0.975, 0.385, -1.599], [-1.071, 2.145, -1.218], [3.135, 0.689, 0.316], [2.919, 2.33, -0.194], [3.76, 1.203, -1.279], [2.57, -0.736, -2.345], [0.84, -0.905, -2.02], [1.921, -1.169, -0.74], [2.197, 1.598, -3.198], [1.309, 2.878, -2.241], [0.501, 1.465, -2.988]],
 "forces": [[-15.5, 38.2, 61.5], [25.8, -113.7, 36.6], [-4.0, 23.7, -19.6], [-4.4, 27.1, -25.5], [22.7, 41.4, -31.0], [-7.1, -28.9, 23.4], [58.9, 9.5, 32.2], [17.7, -5.5, 60.1], [22.3, -16.2, -167.9], [6.7, 6.3, 140.8], [-103.2, 0.7, -29.8], [18.4, -3.8, -32.4], [109.2, 24.4, 18.9], [-116.0, 83.1, 113.7], [20.2, -4.7, -1.3], [9.9, 15.2, -9.7], [-26.7, -15.1, -49.3], [1.3, 13.7, -9.9], [-1.0, 9.8, 13.1], [-90.7, 7.0, -31.1], [0.7, -11.6, -27.2], [-7.4, -3.2, -5.0], [11.7, -15.0, 21.8], [2.0, 19.2, 5.2], [10.9, 3.0, 13.1], [-26.8, -1.0, 18.2], [-64.0, -16.1, -31.5], [1.8, -9.5, 6.3], [89.3, -8.9, -80.2], [20.3, -61.3, -19.6], [17.2, -7.7, 6.3]]}

# O=C(Cc1ccccc1)OCF

Energy above the relaxed shape: 39.4 kcal/mol

{"atoms": ["O", "C", "C", "C", "C", "C", "C", "C", "C", "O", "C", "F", "H", "H", "H", "H", "H", "H", "H", "H", "H"],
 "positions": [[2.09, -1.066, 1.61], [0.8, -0.87, 1.484], [-0.124, -1.582, 0.498], [-0.376, -0.639, -0.581], [0.645, -0.482, -1.629], [0.41, 0.383, -2.771], [-0.805, 1.042, -2.742], [-1.843, 0.996, -1.813], [-1.49, 0.144, -0.69], [0.219, 0.109, 2.297], [0.958, 0.881, 3.166], [1.011, 0.118, 4.331], [0.428, -2.404, 0.256], [-1.044, -1.751, 1.07], [1.541, -1.06, -1.579], [1.187, 0.404, -3.512], [-1.057, 1.676, -3.7], [-2.768, 1.462, -1.828], [-2.261, -0.017, 0.087], [0.365, 1.802, 3.373], [1.958, 1.031, 2.825]],
 "forces": [[-141.4, 12.9, -24.0], [146.8, 18.6, 56.2], [-16.7, 64.4, 76.7], [54.9, 28.4, -91.1], [-47.2, 23.4, -8.7], [1.1, -53.8, 90.7], [-45.9, 67.9, -96.0], [102.7, -72.5, 50.2], [-67.2, 13.0, 0.5], [-26.8, -27.8, -56.0], [-17.3, -19.9, 26.1], [6.9, 18.8, -2.3], [20.8, -55.7, -21.8], [3.7, -11.8, -7.1], [10.3, -6.5, 2.2], [-5.8, 10.3, -9.8], [14.4, -25.3, 42.0], [-30.1, 22.1, -9.3], [9.3, 6.4, -8.7], [13.8, -17.6, -4.8], [13.9, 4.8, -4.9]]}

# Cc1ccc(CC(=O)Oc2ccccc2)cc1

Energy above the relaxed shape: 31.4 kcal/mol

{"atoms": ["C", "C", "C", "C", "C", "C", "C", "O", "O", "C", "C", "C", "C", "C", "C", "C", "C", "H", "H", "H", "H", "H", "H", "H", "H", "H", "H", "H", "H", "H", "H"],
 "positions": [[-0.352, -1.382, 4.708], [0.115, -1.524, 3.203], [1.167, -0.735, 2.788], [1.606, -0.832, 1.426], [0.924, -1.731, 0.51], [1.33, -1.797, -0.923], [0.402, -0.832, -1.699], [-0.583, -1.229, -2.332], [0.835, 0.513, -1.625], [0.038, 1.424, -2.153], [0.56, 2.18, -3.244], [-0.13, 3.207, -3.7], [-1.419, 3.605, -3.114], [-1.918, 2.745, -2.111], [-1.217, 1.677, -1.694], [-0.198, -2.49, 1.004], [-0.581, -2.35, 2.356], [-1.402, -1.364, 4.81], [0.102, -0.512, 5.203], [0.058, -2.205, 5.274], [1.706, -0.118, 3.457], [2.425, -0.273, 1.025], [2.316, -1.45, -0.96], [1.159, -2.769, -1.324], [1.544, 1.928, -3.568], [0.185, 3.874, -4.556], [-2.048, 4.361, -3.559], [-2.872, 2.996, -1.703], [-1.552, 1.053, -0.801], [-0.729, -3.049, 0.297], [-1.486, -2.894, 2.75]],
 "forces": [[49.5, -1.0, -28.8], [-18.8, 23.8, 66.9], [17.3, -19.3, -66.8], [-43.9, -40.1, -0.4], [-16.1, 9.5, 66.9], [-46.5, 34.0, 3.0], [-26.3, -22.0, -32.3], [55.3, 35.6, 38.7], [17.4, -85.9, 24.9], [-8.6, 51.3, -60.7], [21.2, -55.1, 51.7], [-81.2, 106.8, -37.7], [35.8, -57.6, -5.9], [-18.3, 67.2, -44.6], [6.7, -58.5, 77.0], [46.0, 50.4, 22.9], [-25.6, -27.6, -26.1], [-26.2, 0.9, 0.8], [-7.5, 1.0, -11.4], [-3.2, -12.4, 2.4], [6.2, 13.4, 13.7], [8.5, 8.7, 2.4], [36.1, 5.7, -13.0], [4.0, -13.5, -9.1], [9.5, -2.3, -9.3], [1.2, -24.8, 24.1], [6.6, 4.7, 3.5], [-11.1, -3.1, 8.0], [5.0, 19.8, -32.6], [-19.3, -22.6, -15.4], [26.1, 12.9, -12.4]]}